## Computed isomers (isolated molecules, 298.15 K)

### C12H14O2 (±0.2 kcal/mol)

{"isomer": "CC[C@H]1C[C@@H](c2ccccc2)OC1=O", "enthalpy_above_the_lowest_of_these_kcal_per_mol": 0.0}
{"isomer": "CC[C@H]1C[C@H](c2ccccc2)OC1=O", "enthalpy_above_the_lowest_of_these_kcal_per_mol": 0.0}

### C11H16F2N2OS (±0.3 kcal/mol)

{"isomer": "CCO[C@]12CCC[C@H](C(F)F)[C@@H]1SCN2C#N", "enthalpy_above_the_lowest_of_these_kcal_per_mol": 3.7}
{"isomer": "CCO[C@]12CCC[C@@H](C(F)F)[C@H]1SCN2C#N", "enthalpy_above_the_lowest_of_these_kcal_per_mol": 0.0}
{"isomer": "CCO[C@]12CCC[C@H](C(F)F)[C@H]1SCN2C#N", "enthalpy_above_the_lowest_of_these_kcal_per_mol": 1.9}
{"isomer": "CCO[C@]12CCC[C@@H](C(F)F)[C@@H]1SCN2C#N", "enthalpy_above_the_lowest_of_these_kcal_per_mol": 0.0}

### C13H21NO2 (±0.7 kcal/mol)

{"isomer": "CC(=O)[C@]12CCC[C@H]3NCCC[C@@]31OCC2", "enthalpy_above_the_lowest_of_these_kcal_per_mol": 0.0}
{"isomer": "NC(=O)[C@H](O[C@H]1C[C@H]2CCC[C@H]21)C1CCC1", "enthalpy_above_the_lowest_of_these_kcal_per_mol": 22.6}

### C9H14O3 (±0.2 kcal/mol)

{"isomer": "O=C(C[C@H]1CO1)[C@H](O)C1CCC1", "enthalpy_above_the_lowest_of_these_kcal_per_mol": 0.4}
{"isomer": "O=C(C[C@H]1CO1)[C@@H](O)C1CCC1", "enthalpy_above_the_lowest_of_these_kcal_per_mol": 0.0}

### C10H10N2O2 (±0.6 kcal/mol)

{"isomer": "OCCc1cc(-c2ccncc2)on1", "enthalpy_above_the_lowest_of_these_kcal_per_mol": 5.7}
{"isomer": "COCc1nccc(-c2ccco2)n1", "enthalpy_above_the_lowest_of_these_kcal_per_mol": 0.0}

### C8H15NOSi (±0.2 kcal/mol)

{"isomer": "C=C[C@H](CC(C)=O)N/C=C\\[SiH3]", "enthalpy_above_the_lowest_of_these_kcal_per_mol": 1.0}
{"isomer": "C=C[C@H](CC(C)=O)N/C=C/[SiH3]", "enthalpy_above_the_lowest_of_these_kcal_per_mol": 0.0}

### C11H11NO4 (±0.3 kcal/mol)

{"isomer": "COc1ccc(/C=N\\OC(=O)CC=O)cc1", "enthalpy_above_the_lowest_of_these_kcal_per_mol": 1.9}
{"isomer": "COc1ccc(/C=N/OC(=O)CC=O)cc1", "enthalpy_above_the_lowest_of_these_kcal_per_mol": 0.0}

### C14H27N4P (±0.3 kcal/mol)

{"isomer": "C#CN1CC[C@H](NC[C@H]2C[C@H](P(C)C)CNCN2)C1", "enthalpy_above_the_lowest_of_these_kcal_per_mol": 2.3}
{"isomer": "C#CN1CC[C@H](NC[C@@H]2C[C@@H](P(C)C)CNCN2)C1", "enthalpy_above_the_lowest_of_these_kcal_per_mol": 0.0}
{"isomer": "C#CN1CC[C@H](NC[C@H]2C[C@@H](P(C)C)CNCN2)C1", "enthalpy_above_the_lowest_of_these_kcal_per_mol": 0.8}
{"isomer": "C#CN1CC[C@H](NC[C@@H]2C[C@H](P(C)C)CNCN2)C1", "enthalpy_above_the_lowest_of_these_kcal_per_mol": 1.8}